**Computed electron affinities of radicals (isolated molecules, 298.15 K, machine-learned potential, ±0.5 kcal/mol)**

| radical | anion | electron affinity (kcal/mol) |
| --- | --- | --- |
| Cc1ccc(C=CB([O])O)cc1 | Cc1ccc(C=CB([O-])O)cc1 | 77.1 |